## Heats of reaction, computed (isolated molecules, 298.15 K, machine-learned potential, ±0.6 kcal/mol)

reaction: type, ΔH (kcal/mol)
- C#CC(O)C=CF + Br (hydrogen bromide) → C#CC(O)C(Br)CF: addition of hydrogen bromide to the C=C bond, -18.4
- CC(=O)Oc1cccc(C(=O)NCCl)c1 + ClCl (chlorine) → O=C(CCl)Oc1cccc(C(=O)NCCl)c1 + Cl (hydrogen chloride): chlorination of a saturated carbon, -22.4
- COC1CCCC(CO)C1 + ClCl (chlorine) → COC1CCCC(Cl)(CO)C1 + Cl (hydrogen chloride): chlorination of a saturated carbon, -35.0
- N#CC(N)C(=O)OCO + ClCl (chlorine) → N#CC(N)(Cl)C(=O)OCO + Cl (hydrogen chloride): chlorination of a saturated carbon, -27.0
- C#CCC(N)CCl → C#CCC(=C)N + Cl (hydrogen chloride): loss of hydrogen chloride, 9.8
- OCCc1nn[nH]n1 + C (methane) → CCc1nn[nH]n1 + CO (methanol): exchange of groups with methane, 7.4
- NCc1ccsn1 + ClCl (chlorine) → NCc1cc(Cl)sn1 + Cl (hydrogen chloride): chlorination of the aromatic ring, -25.2